## Acidities of N#CCCP, calculated (isolated molecules, 298.15 K, from a machine-learned potential, ±1.7 kJ/mol)

ion formed  atom  deprotonation enthalpy (kJ/mol)
N#C[CH-]CP  C     1540